**Vibrations of c1cc2c(cn1)NC2, C6H6N2, computed (isolated molecules, harmonic)**

Frequencies (harmonic, cm-1): 220, 245, 382, 428, 530, 560, 652, 706, 726, 830, 838, 919, 924, 941, 970, 1018, 1031, 1129, 1142, 1185, 1220, 1261, 1291, 1327, 1346, 1452, 1487, 1498, 1637, 1660, 3076, 3138, 3173, 3189, 3208, 3543
Zero-point energy: 292 kJ/mol
Entropy at 298.15 K (vibrations below 60 cm^-1 counted as 60): 319.6 J/(mol K)
Rotational constants (GHz): 4.771, 2.161, 1.507